Computed interaction energies of C#CCBCF and F, B···F (isolated molecules, molecules kept rigid in the shapes that they have in contact, zero with the same shapes far apart, from a machine-learned potential, ±0.4 kJ/mol)

distance (Å): interaction energy (kJ/mol)
- 1.92: -21
- 2.12: -33
- 2.32: -36
- 2.52: -35
- 2.72: -31
- 3.02: -24
- 3.32: -17
- 3.82: -10
- 4.32: -5
- 5.32: -1
- 6.32: 0
- 8.32: 0